Reaction enthalpies from bond strengths, calculated (gas phase, 298.15 K, bond dissociation enthalpies in kcal/mol, machine-learned potential, ±0.6 kcal/mol)

COC(O)(C[SiH3])c1ccc(C(F)(F)F)cc1 + Br (hydrogen bromide) -> FC(F)(F)c1ccc(Br)cc1 + COC(O)C[SiH3]
Broken: C-C in COC(O)(C[SiH3])c1ccc(C(F)(F)F)cc1 100.5, Br-H in Br (hydrogen bromide) 87.2
Formed: C-Br in FC(F)(F)c1ccc(Br)cc1 81.8, C-H in COC(O)C[SiH3] 95.8
ΔH = 187.7 - 177.6 = 10.1 kcal/mol